# Enthalpies of isomers, calculated (isolated molecules, 298.15 K)

## C12H18N4O2 (±0.8 kcal/mol)

isomer	enthalpy above the lowest of these (kcal/mol)
CCc1ncc(OC[C@H](C#N)/C=N\OC(C)C)[nH]1	61.7
CCOc1nncnc1C(=O)C[C@H]1CCCNC1	43.9
O=C(N[C@H]1CC[C@@H]2CCOC[C@H]2C1)c1nnc[nH]1	0.0
O=C[C@H]1COC[C@@H](CN[C@H]2Cc3cn[nH]c3N2)C1	49.7
COc1nnc(/N=C\[C@H]2CC[C@H]3OCC[C@H]3C2)[nH]1	36.1
NC(=O)[C@H]1[C@H]2CCCC[C@H]2[C@H]1OCc1cnn[nH]1	37.5

## C6H13O2PS (±0.2 kcal/mol)

isomer	enthalpy above the lowest of these (kcal/mol)
CP(C)/C=C/CS(C)(=O)=O	0.0
CP(C)/C=C\CS(C)(=O)=O	0.0

## C5H10FNO (±0.4 kcal/mol)

isomer	enthalpy above the lowest of these (kcal/mol)
O[C@H]1CCC[C@@H](F)N1	0.0
OC1CCN(F)CC1	51.4
ON1CCC(F)CC1	41.3
CCCC(=N)OCF	13.2

## C6H11ClN2O3 (±0.2 kcal/mol)

isomer	enthalpy above the lowest of these (kcal/mol)
C[C@]1(Cl)OC[C@@H](CO)N1C(N)=O	0.6
C[C@]1(Cl)OC[C@H](CO)N1C(N)=O	0.0

## C9H17N3O2S (±0.7 kcal/mol)

isomer	enthalpy above the lowest of these (kcal/mol)
NS(=O)(=O)[C@H]1C[C@H]2[C@H]3NCC[C@H]3N[C@H]2C1	0.0
CO[C@]12NC[C@@H](/C=N/O)CC[C@H]1CNS2	53.7
NN[C@H]1CNC[C@H]2SC[C@H](C(=O)O)C[C@@H]21	4.1
C=CO[C@H](N)[C@H]1SCN(C)[C@@H]1NC(C)=O	8.5
CC(=O)ON[C@H]1C[C@@H]2S[C@H](NN)CC[C@H]12	60.2
COCS[C@H]1NC[C@H]2CCN[C@]21/C=N/O	55.4
CC(C)(C)N1C[C@@H]2[C@@H](NC[C@H]2[N+](=O)[O-])S1	68.8
CC[C@H]1C[C@H](N(N)C#N)[C@H](O)S[C@]1(C)O	26.1

## C8H8ClNO2 (±0.2 kcal/mol)

isomer	enthalpy above the lowest of these (kcal/mol)
O/N=C(\CCl)Oc1ccccc1	0.8
O/N=C(/CCl)Oc1ccccc1	0.0

## C6H12N2O2 (±0.2 kcal/mol)

isomer	enthalpy above the lowest of these (kcal/mol)
CC(=O)OC/C=N/CCN	0.0
CC(=O)OC/C=N\CCN	2.1

## C6H8ClN (±0.18 kcal/mol)

isomer	enthalpy above the lowest of these (kcal/mol)
C/C(=C/CC#N)CCl	0.5
C/C(=C\CC#N)CCl	0.0